**Calculated effects of one substituent (gas phase, 298.15 K, machine-learned potential, ±2 kJ/mol)**

Deprotonation enthalpy

substituent	molecule	product	deprotonation enthalpy (kJ/mol)
nitro	O=[N+]([O-])NC(=S)NC1CO1	O=[N+]([O-])[N-]C(=S)NC1CO1	1341.3
hydroxy	ONC(=S)NC1CO1	O[N-]C(=S)NC1CO1	1377.2
4-fluorophenyl	Fc1ccc(NC(=S)NC2CO2)cc1	Fc1ccc([N-]C(=S)NC2CO2)cc1	1389.4
carboxy	O=C(O)NC(=S)NC1CO1	O=C(O)[N-]C(=S)NC1CO1	1390.1
cyclopropyl	S=C(NC1CC1)NC1CO1	S=C([N-]C1CC1)NC1CO1	1430.4
cyclobutyl	S=C(NC1CCC1)NC1CO1	S=C([N-]C1CCC1)NC1CO1	1431.5
H	NC(=S)NC1CO1	[NH-]C(=S)NC1CO1	1432.8

Proton affinity

substituent	molecule	product	proton affinity (kJ/mol)
trifluoromethyl	COC(=O)c1cc(C(F)(F)F)n[nH]1	COC(=O)c1cc(C(F)(F)F)[nH+][nH]1	841.5
fluoro	COC(=O)c1cc(F)n[nH]1	COC(=O)c1cc(F)[nH+][nH]1	851.0
carbamoyl	COC(=O)c1cc(C(N)=O)n[nH]1	COC(=O)c1cc(C(N)=O)[nH+][nH]1	874.2
mercapto	COC(=O)c1cc(S)n[nH]1	COC(=O)c1cc(S)[nH+][nH]1	883.2
methylthio	COC(=O)c1cc(SC)n[nH]1	COC(=O)c1cc(SC)[nH+][nH]1	899.3
methyl	COC(=O)c1cc(C)n[nH]1	COC(=O)c1cc(C)[nH+][nH]1	903.8
acetoxy	COC(=O)c1cc(OC(C)=O)n[nH]1	COC(=O)c1cc(OC(C)=O)[nH+][nH]1	906.0
phenyl	COC(=O)c1cc(-c2ccccc2)n[nH]1	COC(=O)c1cc(-c2ccccc2)[nH+][nH]1	906.6

substituent	molecule	product	proton affinity (kJ/mol)
nitro	CC(C)(C)c1csc([N+](=O)[O-])n1	CC(C)(C)c1csc([N+](=O)[O-])[nH+]1	868.9
fluoro	CC(C)(C)c1csc(F)n1	CC(C)(C)c1csc(F)[nH+]1	887.0
formyl	CC(C)(C)c1csc(C=O)n1	CC(C)(C)c1csc(C=O)[nH+]1	903.7
chloro	CC(C)(C)c1csc(Cl)n1	CC(C)(C)c1csc(Cl)[nH+]1	906.2
bromo	CC(C)(C)c1csc(Br)n1	CC(C)(C)c1csc(Br)[nH+]1	911.1
methoxy	COc1nc(C(C)(C)C)cs1	COc1[nH+]c(C(C)(C)C)cs1	940.0
isopropyl	CC(C)c1nc(C(C)(C)C)cs1	CC(C)c1[nH+]c(C(C)(C)C)cs1	953.9
aminomethyl	CC(C)(C)c1csc(CN)n1	CC(C)(C)c1csc(CN)[nH+]1	967.9